# Conformers of C[C@@H]1CC[C@@H]2CCS[C@@]2(N(C)CO)CO1, calculated (isolated molecules, atoms numbered as in the SMILES, hydrogens last, ±0.1 kcal/mol)

conformer: shape | energy above the lowest (kcal/mol)
1: S8-C9-N10-C11 -62°; C9-N10-C12-O13 97°; N10-C12-O13-H34 -42°; hydrogen bond O13-H···O15 1.91 Å | 0.00
2: S8-C9-N10-C11 -60°; C9-N10-C12-O13 -79°; N10-C12-O13-H34 49° | 0.71
3: S8-C9-N10-C11 -67°; C9-N10-C12-O13 81°; N10-C12-O13-H34 -81°; hydrogen bond O13-H···O15 2.09 Å | 2.24
4: S8-C9-N10-C11 57°; C9-N10-C12-O13 -80°; N10-C12-O13-H34 55°; hydrogen bond O13-H···O15 1.86 Å | 3.32